Conformers, computed (gas phase, atoms numbered as in the SMILES, hydrogens last, ±0.4 kJ/mol)

**C[C@@H](CC=O)Oc1ccccc1**

{"conformer": "1", "shape": "C1-C2-C3-C4 -77°; C2-C3-C4-O5 -6°; C1-C2-O6-C7 162°; C2-O6-C7-C8 -3°", "delta_e_kj_per_mol": 0.0}
{"conformer": "2", "shape": "C1-C2-C3-C4 -71°; C2-C3-C4-O5 -5°; C1-C2-O6-C7 77°; C2-O6-C7-C8 5°", "delta_e_kj_per_mol": 0.9}
{"conformer": "3", "shape": "C1-C2-C3-C4 -168°; C2-C3-C4-O5 17°; C1-C2-O6-C7 79°; C2-O6-C7-C8 -177°", "delta_e_kj_per_mol": 2.9}
{"conformer": "4", "shape": "C1-C2-C3-C4 -168°; C2-C3-C4-O5 17°; C1-C2-O6-C7 86°; C2-O6-C7-C8 62°", "delta_e_kj_per_mol": 3.7}
{"conformer": "5", "shape": "C1-C2-C3-C4 60°; C2-C3-C4-O5 -124°; C1-C2-O6-C7 76°; C2-O6-C7-C8 6°", "delta_e_kj_per_mol": 5.4}

**COC(=O)CNC(=O)OCCl**

{"conformer": "1", "shape": "C1-O2-C3-O4 0°; O2-C3-C5-N6 -178°; C3-C5-N6-C7 -178°; C5-N6-C7-O8 -1°; N6-C7-O9-C10 -173°", "delta_e_kj_per_mol": 0.0}
{"conformer": "2", "shape": "C1-O2-C3-O4 0°; O2-C3-C5-N6 175°; C3-C5-N6-C7 -92°; C5-N6-C7-O8 -14°; N6-C7-O9-C10 172°", "delta_e_kj_per_mol": 2.7}
{"conformer": "3", "shape": "C1-O2-C3-O4 0°; O2-C3-C5-N6 -180°; C3-C5-N6-C7 -175°; C5-N6-C7-O8 -2°; N6-C7-O9-C10 180°", "delta_e_kj_per_mol": 9.2}
{"conformer": "4", "shape": "C1-O2-C3-O4 0°; O2-C3-C5-N6 -173°; C3-C5-N6-C7 77°; C5-N6-C7-O8 17°; N6-C7-O9-C10 -178°", "delta_e_kj_per_mol": 10.9}